Calculated vibrations of C=C(C)CO[SiH2][Si](C)(C)C, C7H18OSi2 (gas phase, harmonic)

Harmonic vibrations (cm^-1): 17, 26, 47, 65, 70, 132, 151, 158, 165, 166, 170, 188, 201, 212, 228, 295, 388, 419, 434, 503, 565, 634, 684, 705, 707, 711, 731, 753, 769, 783, 836, 844, 864, 865, 908, 927, 974, 980, 996, 1059, 1086, 1106, 1282, 1284, 1285, 1294, 1328, 1392, 1415, 1455, 1457, 1461, 1462, 1469, 1470, 1479, 1484, 1499, 1510, 1708, 2182, 2189, 3020, 3025, 3026, 3026, 3035, 3072, 3099, 3106, 3107, 3108, 3114, 3116, 3117, 3131, 3141, 3231
Zero-point energy: 6.329 eV
Entropy at 298.15 K (vibrations below 60 cm^-1 counted as 60): 535.7 J/(mol K)
Rotational constants (GHz): 1.851, 0.419, 0.412